Reaction energies, calculated (isolated molecules, 298.15 K, ±0.019 to 0.04 eV):

{"reaction": "Nc1ccc2cc(Cc3ccccc3)oc2c1 + methane, C ⇌ Cc1cc2ccc(N)cc2o1 + toluene, Cc1ccccc1", "reaction_enthalpy_ev": 0.106, "delta_g_ev": -0.039}
{"reaction": "Nc1ccc2cc(Cc3ccccc3)oc2c1 + chlorine, ClCl ⇌ Nc1ccc2cc(Cc3ccccc3)oc2c1Cl + hydrogen chloride, Cl", "reaction_enthalpy_ev": -1.256, "delta_g_ev": -1.224}
{"reaction": "O=C(CC(F)(F)F)NCCl + chlorine, ClCl ⇌ O=C(NCCl)C(Cl)C(F)(F)F + hydrogen chloride, Cl", "reaction_enthalpy_ev": -0.965, "delta_g_ev": -0.932}
{"reaction": "O=C(CC(F)(F)F)NCCl + chlorine, ClCl ⇌ O=C(CC(F)(F)F)NC(Cl)Cl + hydrogen chloride, Cl", "reaction_enthalpy_ev": -1.090, "delta_g_ev": -1.054}
{"reaction": "O=C(O)OCB(O)O + methanol, CO ⇌ COC(=O)OCB(O)O + water, O", "reaction_enthalpy_ev": -0.204, "delta_g_ev": -0.154}
{"reaction": "O=C(O)OCB(O)O + water, O ⇌ O=C(O)O + OCB(O)O", "reaction_enthalpy_ev": 0.166, "delta_g_ev": 0.131}
{"reaction": "C(=NC12CCCCC1NCCC2)c1ccncc1 + chlorine, ClCl ⇌ Clc1cc(C=NC23CCCCC2NCCC3)ccn1 + hydrogen chloride, Cl", "reaction_enthalpy_ev": -1.299, "delta_g_ev": -1.265}
{"reaction": "C(=NC12CCCCC1NCCC2)c1ccncc1 + methane, C ⇌ C=NC12CCCCC1NCCC2 + Cc1ccncc1", "reaction_enthalpy_ev": 0.433, "delta_g_ev": 0.296}
{"reaction": "CC(C)(C)c1cc(F)n[nH]1 + methane, C ⇌ isobutane, CC(C)C + Cc1cc(F)n[nH]1", "reaction_enthalpy_ev": 0.183, "delta_g_ev": 0.072}
{"reaction": "CC(C)(C)c1cc(F)n[nH]1 + chlorine, ClCl ⇌ CC(C)(CCl)c1cc(F)n[nH]1 + hydrogen chloride, Cl", "reaction_enthalpy_ev": -1.236, "delta_g_ev": -1.198}
{"reaction": "C#CC(C)CBr + methane, C ⇌ ethylacetylene, C#CCC + bromoethane, CCBr", "reaction_enthalpy_ev": 0.142, "delta_g_ev": 0.051}
{"reaction": "C#CC(C)CBr + hydrogen, [H][H] ⇌ C=CC(C)CBr", "reaction_enthalpy_ev": -1.763, "delta_g_ev": -1.383}